Computed deprotonation enthalpies of CC(=O)NC1CCC(=O)CC1 (gas phase, 298.15 K, from a machine-learned potential, ±0.5 kcal/mol):

{"ion_formed": "CC(=O)[N-]C1CCC(=O)CC1", "atom": "N", "deprotonation_enthalpy_kcal_per_mol": 350.2}
{"ion_formed": "CC(=O)NC1C[CH-]C(=O)CC1", "atom": "C", "deprotonation_enthalpy_kcal_per_mol": 361.7}
{"ion_formed": "[CH2-]C(=O)NC1CCC(=O)CC1", "atom": "C", "deprotonation_enthalpy_kcal_per_mol": 370.6}